Effects of one substituent, calculated (gas phase, 298.15 K, from a machine-learned potential, ±2 kJ/mol):

Bond dissociation enthalpy:

{"substituent": "acetamido", "molecule": "COC(=O)C1CN(NC(C)=O)CCO1", "product": "COC(=O)C1CN(NC(C)=O)[CH]CO1 + [H]", "bond_dissociation_enthalpy_kj_per_mol": 402.8}
{"substituent": "ethynyl", "molecule": "C#CN1CCOC(C(=O)OC)C1", "product": "C#CN1[CH]COC(C(=O)OC)C1 + [H]", "bond_dissociation_enthalpy_kj_per_mol": 398.2}
{"substituent": "mercapto", "molecule": "COC(=O)C1CN(S)CCO1", "product": "COC(=O)C1CN(S)[CH]CO1 + [H]", "bond_dissociation_enthalpy_kj_per_mol": 399.7}
{"substituent": "amino", "molecule": "COC(=O)C1CN(N)CCO1", "product": "COC(=O)C1CN(N)[CH]CO1 + [H]", "bond_dissociation_enthalpy_kj_per_mol": 393.7}
{"substituent": "methylthio", "molecule": "COC(=O)C1CN(SC)CCO1", "product": "COC(=O)C1CN(SC)[CH]CO1 + [H]", "bond_dissociation_enthalpy_kj_per_mol": 392.9}

{"substituent": "trifluoromethyl", "molecule": "C#CN1CC(C(F)(F)F)CC1=O", "product": "C#CN1CC(C(F)(F)F)[CH]C1=O + [H]", "bond_dissociation_enthalpy_kj_per_mol": 402.2}
{"substituent": "hydroxymethyl", "molecule": "C#CN1CC(CO)CC1=O", "product": "C#CN1CC(CO)[CH]C1=O + [H]", "bond_dissociation_enthalpy_kj_per_mol": 398.6}
{"substituent": "dimethylamino", "molecule": "C#CN1CC(N(C)C)CC1=O", "product": "C#CN1CC(N(C)C)[CH]C1=O + [H]", "bond_dissociation_enthalpy_kj_per_mol": 403.5}
{"substituent": "cyano", "molecule": "C#CN1CC(C#N)CC1=O", "product": "C#CN1CC(C#N)[CH]C1=O + [H]", "bond_dissociation_enthalpy_kj_per_mol": 405.7}
{"substituent": "phenyl", "molecule": "C#CN1CC(c2ccccc2)CC1=O", "product": "C#CN1CC(c2ccccc2)[CH]C1=O + [H]", "bond_dissociation_enthalpy_kj_per_mol": 397.1}

Loss of hydrogen from the alcohol:

{"substituent": "aminomethyl", "molecule": "NCCC(CO)c1ccc(F)cc1", "product": "NCCC(C=O)c1ccc(F)cc1 + [H][H]", "reaction_enthalpy_kj_per_mol": 69.5}
{"substituent": "H", "molecule": "CC(CO)c1ccc(F)cc1", "product": "CC(C=O)c1ccc(F)cc1 + [H][H]", "reaction_enthalpy_kj_per_mol": 74.3}
{"substituent": "4-aminophenyl", "molecule": "Nc1ccc(CC(CO)c2ccc(F)cc2)cc1", "product": "Nc1ccc(CC(C=O)c2ccc(F)cc2)cc1 + [H][H]", "reaction_enthalpy_kj_per_mol": 72.9}
{"substituent": "isopropyl", "molecule": "CC(C)CC(CO)c1ccc(F)cc1", "product": "CC(C)CC(C=O)c1ccc(F)cc1 + [H][H]", "reaction_enthalpy_kj_per_mol": 70.0}
{"substituent": "trifluoromethoxy", "molecule": "OCC(COC(F)(F)F)c1ccc(F)cc1", "product": "O=CC(COC(F)(F)F)c1ccc(F)cc1 + [H][H]", "reaction_enthalpy_kj_per_mol": 75.7}